# Computed bond strengths of CCP(C)c1nnsn1 (isolated molecules, 298.15 K, from a machine-learned potential, ±2 kJ/mol)

bond,radicals formed,bond dissociation enthalpy (kJ/mol)
C-C,[CH3] (methyl radical) + [CH2]P(C)c1nnsn1,357.9
C-P,[CH2]C (ethyl radical) + C[P]c1nnsn1,293.7
C-P,CC[P]c1nnsn1 + [CH3] (methyl radical),303.4
C-P,CC[P]C + [c]1nnsn1,383.4
C-H,[CH2]CP(C)c1nnsn1 + [H] (hydrogen atom),416.5
C-H,C[CH]P(C)c1nnsn1 + [H] (hydrogen atom),402.5
C-H,[CH2]P(CC)c1nnsn1 + [H] (hydrogen atom),410.6